Calculated positions (bohr) and forces (hartree/bohr, ±0.00018), one bond to hydrogen stretched or pressed. Atoms in the order of the SMILES, hydrogens last

molecule,bond,relaxed length (bohr),length (bohr),"force on H, away from its neighbour (hartree/bohr)",energy above the relaxed shape (hartree)
O/C=C/Cc1ccccc1,C10–H20,2.046,2.455,-0.0803,0.0201
C=CO[C@H](/C=C/SC)C(C)(C)C,C10–H24,2.060,1.813,0.1233,0.0134

O/C=C/Cc1ccccc1

O1: at (-6.909, 1.711, -3.386); force (-0.0001, -0.0002, 0.0003)
C2: at (-4.564, 2.408, -2.584); force (0.0003, -0.0002, 0.0003)
C3: at (-3.471, 1.756, -0.412); force (-0.0003, 0.0000, -0.0005)
C4: at (-0.865, 2.596, 0.309); force (-0.0005, 0.0007, -0.0009)
C5: at (0.970, 0.429, 0.622); force (-0.0016, 0.0042, 0.0036)
C6: at (1.247, -1.378, -1.279); force (0.0011, -0.0009, 0.0005)
C7: at (2.959, -3.351, -1.018); force (0.0001, 0.0004, 0.0003)
C8: at (4.417, -3.554, 1.163); force (-0.0009, -0.0001, -0.0014)
C9: at (4.145, -1.775, 3.073); force (0.0008, 0.0027, 0.0046)
C10: at (2.432, 0.202, 2.798); force (-0.0067, 0.0478, 0.0517)
H11: at (-7.668, 0.652, -2.120); force (0.0002, 0.0003, -0.0003)
H12: at (-3.639, 3.605, -3.958); force (-0.0001, 0.0000, 0.0001)
H13: at (-4.471, 0.535, 0.900); force (0.0000, -0.0001, -0.0001)
H14: at (-0.926, 3.664, 2.072); force (0.0004, -0.0004, 0.0001)
H15: at (-0.156, 3.890, -1.137); force (0.0000, -0.0002, 0.0000)
H16: at (0.100, -1.237, -2.967); force (-0.0001, 0.0003, 0.0002)
H17: at (3.157, -4.729, -2.511); force (0.0000, -0.0002, -0.0001)
H18: at (5.748, -5.090, 1.369); force (-0.0001, 0.0003, 0.0003)
H19: at (5.263, -1.922, 4.776); force (0.0000, -0.0001, -0.0002)
H20: at (2.191, 1.864, 4.589); force (0.0078, -0.0543, -0.0586)

C=CO[C@H](/C=C/SC)C(C)(C)C

C1: at (-2.398, 4.149, 3.043); force (0.0002, -0.0001, 0.0000)
C2: at (-3.525, 2.069, 2.175); force (0.0003, 0.0000, 0.0001)
O3: at (-2.441, -0.049, 1.227); force (0.0000, 0.0000, -0.0001)
C4: at (0.240, -0.253, 1.369); force (0.0005, 0.0000, -0.0002)
C5: at (1.521, 1.252, -0.668); force (-0.0009, 0.0003, -0.0008)
C6: at (0.328, 2.166, -2.693); force (0.0005, -0.0002, 0.0007)
S7: at (1.897, 3.653, -5.190); force (-0.0001, 0.0002, -0.0001)
C8: at (-0.515, 5.871, -6.121); force (0.0001, 0.0003, -0.0001)
C9: at (0.880, -3.097, 1.304); force (-0.0011, 0.0024, 0.0000)
C10: at (-0.284, -4.353, 3.628); force (-0.0244, 0.1145, 0.0004)
C11: at (3.746, -3.419, 1.395); force (0.0000, -0.0004, 0.0006)
C12: at (-0.160, -4.321, -1.092); force (0.0002, -0.0004, 0.0008)
H13: at (-0.379, 4.424, 3.027); force (-0.0001, 0.0000, 0.0000)
H14: at (-3.572, 5.645, 3.771); force (-0.0002, 0.0002, 0.0000)
H15: at (-5.559, 1.879, 2.157); force (0.0000, 0.0000, 0.0000)
H16: at (0.849, 0.471, 3.214); force (-0.0001, -0.0001, -0.0001)
H17: at (3.533, 1.561, -0.451); force (0.0002, 0.0001, 0.0001)
H18: at (-1.693, 1.916, -2.911); force (-0.0001, -0.0001, -0.0001)
H19: at (0.169, 6.823, -7.808); force (0.0000, 0.0000, 0.0000)
H20: at (-2.259, 4.884, -6.574); force (-0.0002, -0.0002, 0.0000)
H21: at (-0.850, 7.256, -4.642); force (0.0001, -0.0001, 0.0000)
H22: at (0.482, -3.539, 5.362); force (-0.0007, 0.0019, -0.0002)
H23: at (-2.327, -4.121, 3.647); force (-0.0002, 0.0021, 0.0001)
H24: at (0.092, -6.127, 3.627); force (0.0259, -0.1206, -0.0005)
H25: at (4.564, -2.419, 3.004); force (0.0000, 0.0000, -0.0001)
H26: at (4.209, -5.417, 1.596); force (0.0001, 0.0002, -0.0001)
H27: at (4.647, -2.734, -0.325); force (0.0001, 0.0000, -0.0001)
H28: at (0.615, -3.432, -2.780); force (0.0001, -0.0001, -0.0002)
H29: at (0.350, -6.319, -1.124); force (-0.0001, 0.0001, -0.0002)
H30: at (-2.210, -4.176, -1.161); force (-0.0002, 0.0001, -0.0001)